Computed bond lengths and angles (isolated molecules, atoms numbered as in the SMILES, hydrogens last)

O=S(=O)(N/C=C\c1ccccc1F)[C@@H]1CO[C@@H]2CCCCC[C@H]2C1

{"bond": "O1=S2", "length_angstrom": 1.427}
{"bond": "S2=O3", "length_angstrom": 1.427}
{"bond": "S2-N4", "length_angstrom": 1.632}
{"bond": "N4-C5", "length_angstrom": 1.392}
{"bond": "C5=C6", "length_angstrom": 1.342}
{"bond": "C6-C7", "length_angstrom": 1.465}
{"bond": "C7:C8", "length_angstrom": 1.402}
{"bond": "C8:C9", "length_angstrom": 1.390}
{"bond": "C9:C10", "length_angstrom": 1.390}
{"bond": "C10:C11", "length_angstrom": 1.391}
{"bond": "C11:C12", "length_angstrom": 1.381}
{"bond": "C12-F13", "length_angstrom": 1.345}
{"bond": "S2-C14", "length_angstrom": 1.791}
{"bond": "C14-C15", "length_angstrom": 1.526}
{"bond": "C15-O16", "length_angstrom": 1.411}
{"bond": "O16-C17", "length_angstrom": 1.431}
{"bond": "C17-C18", "length_angstrom": 1.518}
{"bond": "C18-C19", "length_angstrom": 1.530}
{"bond": "C19-C20", "length_angstrom": 1.530}
{"bond": "C20-C21", "length_angstrom": 1.530}
{"bond": "C21-C22", "length_angstrom": 1.530}
{"bond": "C22-C23", "length_angstrom": 1.528}
{"bond": "C23-C24", "length_angstrom": 1.530}
{"bond": "C12:C7", "length_angstrom": 1.396}
{"bond": "C24-C14", "length_angstrom": 1.529}
{"bond": "C23-C17", "length_angstrom": 1.523}

{"angle": "O1-S2-O3", "value_degrees": 122.0}
{"angle": "O1-S2-N4", "value_degrees": 106.7}
{"angle": "O1-S2-C14", "value_degrees": 107.1}
{"angle": "O3-S2-N4", "value_degrees": 106.0}
{"angle": "O3-S2-C14", "value_degrees": 106.2}
{"angle": "N4-S2-C14", "value_degrees": 108.3}
{"angle": "S2-N4-C5", "value_degrees": 124.1}
{"angle": "N4-C5-C6", "value_degrees": 125.7}
{"angle": "C5-C6-C7", "value_degrees": 127.2}
{"angle": "C6-C7-C8", "value_degrees": 124.4}
{"angle": "C6-C7-C12", "value_degrees": 119.4}
{"angle": "C8-C7-C12", "value_degrees": 116.2}
{"angle": "C7-C8-C9", "value_degrees": 121.4}
{"angle": "C8-C9-C10", "value_degrees": 120.3}

COC(=O)c1cc(C(=O)O)on1

{"bond": "C1-O2", "length_angstrom": 1.435}
{"bond": "O2-C3", "length_angstrom": 1.328}
{"bond": "C3=O4", "length_angstrom": 1.205}
{"bond": "C3-C5", "length_angstrom": 1.484}
{"bond": "C5:C6", "length_angstrom": 1.416}
{"bond": "C6:C7", "length_angstrom": 1.354}
{"bond": "C7-C8", "length_angstrom": 1.474}
{"bond": "C8=O9", "length_angstrom": 1.202}
{"bond": "C8-O10", "length_angstrom": 1.338}
{"bond": "C7:O11", "length_angstrom": 1.348}
{"bond": "O11:N12", "length_angstrom": 1.375}
{"bond": "N12:C5", "length_angstrom": 1.314}

{"angle": "C1-O2-C3", "value_degrees": 114.3}
{"angle": "O2-C3-O4", "value_degrees": 125.4}
{"angle": "O2-C3-C5", "value_degrees": 112.7}
{"angle": "O4-C3-C5", "value_degrees": 122.0}
{"angle": "C3-C5-C6", "value_degrees": 125.5}
{"angle": "C3-C5-N12", "value_degrees": 122.3}
{"angle": "C6-C5-N12", "value_degrees": 112.1}
{"angle": "C5-C6-C7", "value_degrees": 102.8}
{"angle": "C6-C7-C8", "value_degrees": 130.0}
{"angle": "C6-C7-O11", "value_degrees": 110.5}
{"angle": "C8-C7-O11", "value_degrees": 119.4}
{"angle": "C7-C8-O9", "value_degrees": 122.7}
{"angle": "C7-C8-O10", "value_degrees": 112.5}
{"angle": "O9-C8-O10", "value_degrees": 124.8}